**Isomers, computed (isolated molecules, 298.15 K)**

C12H13Cl (±1 kJ/mol)

isomer,relative enthalpy (kJ/mol)
Clc1cccc(/C=C/CC2CC2)c1,0.0
Clc1cccc(/C=C\CC2CC2)c1,8.3

C13H26N4O3 (±1.3 kJ/mol)

isomer,relative enthalpy (kJ/mol)
CO[C@@H]1CCCCC[C@@]1(CN[C@@H]1CNCN1)C[N+](=O)[O-],0.0
CO[C@@H]1CCCCC[C@]1(CN[C@H]1CNCN1)C[N+](=O)[O-],0.3
CO[C@@H]1CCCCC[C@]1(CN[C@@H]1CNCN1)C[N+](=O)[O-],5.4
CO[C@@H]1CCCCC[C@@]1(CN[C@H]1CNCN1)C[N+](=O)[O-],10.0

C7H7F2NO (±0.9 kJ/mol)

isomer,relative enthalpy (kJ/mol)
N#C[C@@H]1CC[C@@H](C(F)F)C1=O,0.0
N#C[C@@H]1CC[C@H](C(F)F)C1=O,2.5

C11H10O4 (±1 kJ/mol)

isomer,relative enthalpy (kJ/mol)
O=C/C=C/C(=O)OCOc1ccccc1,0.0
O=C/C=C\C(=O)OCOc1ccccc1,12.0

C8H12F3N (±0.9 kJ/mol)

isomer,relative enthalpy (kJ/mol)
CN(/C=C/C1CC1)CC(F)(F)F,0.0
CN(/C=C\C1CC1)CC(F)(F)F,12.4

C3H6OS (±1 kJ/mol)

isomer,relative enthalpy (kJ/mol)
O/C=C\CS,0.0
C=C[C@@H](O)S,11.6
OC/C=C/S,19.2
C=COCS,45.5
C=C[S@@](C)=O,76.2

C6H10O2S (±1.7 kJ/mol)

isomer,relative enthalpy (kJ/mol)
COC(=O)[C@@H]1CCCS1,0.0
C=C(C)CC(=O)SCO,72.1
CCCC(=S)C(=O)OC,73.8
C=C(C)CC(=S)OCO,107.4
COCCC(=S)C(C)=O,139.2
COC/C=C/[C@@H](S)C=O,180.0

C7H8O4 (±2 kJ/mol)

isomer,relative enthalpy (kJ/mol)
O=C(Cc1ccco1)C(O)O,0.0
O=C[C@@H](O)[C@@H](O)c1ccco1,36.7
CC(=O)C(=O)/C=C\[C@@H](O)C=O,47.0
C#C[C@@H](O)C(=O)CC(=O)OC,115.6
O=CC(=O)/C=C/[C@@H](O)[C@@H]1CO1,169.5